Computed positions (Å) and forces (kJ/mol/Å, ±0.9), distorted molecules. Atoms in the order of the SMILES, hydrogens last

## FC(F)CCOC(F)(F)F

Energy above the relaxed shape: 548.7 kJ/mol

atom x y z Fx Fy Fz
F1 -1.784 -0.931 1.319 -143.9 -157.7 106.7
C2 -0.880 -0.092 1.800 17.8 282.1 -213.7
F3 -1.262 0.515 3.026 64.6 -149.4 -214.7
C4 -0.781 0.949 0.631 1279.9 -310.0 395.2
C5 -0.120 0.321 -0.690 -1379.9 307.1 290.5
O6 0.989 -0.134 -0.557 538.3 64.2 1005.4
C7 1.519 -0.806 -1.348 334.9 112.7 -1136.7
F8 1.636 0.116 -2.539 -13.2 92.3 -37.4
F9 2.692 -1.039 -1.195 673.6 -184.5 318.5
F10 1.023 -1.741 -1.992 -387.2 -489.0 -43.2
H11 0.081 -0.561 1.763 45.7 -64.6 154.8
H12 -1.590 1.327 0.537 -977.2 456.9 -184.0
H13 -0.062 1.708 1.160 -108.1 -71.3 -141.0
H14 -0.338 0.979 -1.437 39.8 187.9 -216.6
H15 -0.909 -0.427 -0.776 14.7 -76.7 -83.7

## C=CCSSCc1cccs1

Energy above the relaxed shape: 839.8 kJ/mol

atom x y z Fx Fy Fz
C1 -1.834 1.902 1.006 23.6 658.3 713.6
C2 -1.195 1.397 2.107 -473.6 -94.0 -1092.9
C3 -0.525 0.248 1.893 107.1 -516.3 -329.6
S4 1.246 0.499 1.850 -197.9 -742.1 923.0
S5 1.982 1.521 0.693 309.2 566.1 -829.2
C6 2.218 0.313 -0.973 281.6 305.6 342.8
C7 1.219 -0.553 -1.140 -204.6 1211.3 -461.1
C8 0.960 -1.687 -0.940 -188.1 -1269.4 294.7
C9 -0.319 -2.049 -1.449 427.8 -1337.4 622.1
C10 -1.047 -1.213 -1.915 -736.0 607.2 -654.3
S11 -0.281 0.300 -2.048 160.1 10.6 78.6
H12 -1.729 1.447 0.161 1.3 -231.4 -494.8
H13 -2.070 3.120 1.132 0.2 -340.9 -84.8
H14 -1.061 1.869 2.854 123.2 589.2 942.4
H15 -0.888 -0.572 2.482 105.5 -61.4 117.4
H16 -0.669 -0.235 0.870 -43.6 96.4 85.6
H17 3.089 -0.114 -0.628 197.0 -117.8 55.3
H18 2.457 1.047 -1.638 16.2 162.5 -212.6
H19 1.647 -2.398 -0.441 -57.0 41.0 -40.8
H20 -0.688 -3.352 -1.173 98.1 397.7 -123.6
H21 -1.879 -1.474 -2.636 49.8 64.8 147.9

## NC(=O)C(=O)C(=O)c1ccc([N+](=O)[O-])cc1

Energy above the relaxed shape: 40.9 kJ/mol

atom x y z Fx Fy Fz
N1 -0.331 -3.711 2.570 3.1 33.2 -23.3
C2 -0.808 -2.581 1.949 -55.4 -94.2 162.6
O3 -1.617 -1.793 2.421 63.2 -39.7 -44.1
C4 -0.246 -2.364 0.580 188.6 -41.2 -78.3
O5 0.741 -2.954 0.140 -121.6 52.5 68.5
C6 -0.958 -1.357 -0.270 -66.5 76.9 -82.1
O7 -1.995 -1.746 -0.770 14.4 9.5 11.2
C8 -0.374 0.001 -0.554 36.4 -131.0 55.6
C9 0.866 0.328 -0.021 31.3 62.8 4.6
C10 1.391 1.609 -0.273 -74.6 -132.4 9.7
C11 0.627 2.438 -1.049 187.3 144.1 33.8
N12 1.234 3.784 -1.319 -292.9 101.0 -162.8
O13 0.526 4.568 -2.030 138.7 -142.6 123.0
O14 2.294 4.064 -0.840 88.9 7.6 34.2
C15 -0.590 2.116 -1.570 -19.5 290.2 -180.9
C16 -1.064 0.899 -1.357 -292.9 -267.3 15.1
H17 0.394 -4.247 2.083 -60.4 36.8 50.7
H18 -0.629 -3.952 3.524 30.9 32.3 -100.3
H19 1.442 -0.364 0.582 -17.3 1.0 -8.7
H20 2.330 1.906 0.113 59.4 28.3 18.8
H21 -1.103 2.851 -2.214 31.4 -49.5 56.5
H22 -2.082 0.605 -1.737 127.7 21.9 36.3

## C=CC(=N)Cc1ccc(C(F)(F)F)cc1

Energy above the relaxed shape: 137.8 kJ/mol

atom x y z Fx Fy Fz
C1 -4.352 0.073 -1.166 -102.7 80.0 189.1
C2 -3.328 -0.687 -1.606 -142.0 332.4 223.0
C3 -1.969 -0.578 -1.177 171.2 -122.9 -15.5
N4 -1.146 -1.343 -1.841 -119.9 45.5 54.6
C5 -1.616 0.335 0.014 152.7 -32.6 -400.7
C6 -0.173 0.277 0.241 224.2 88.2 108.7
C7 0.354 -0.626 1.174 178.6 50.5 -16.8
C8 1.701 -0.738 1.540 -19.1 357.7 -284.7
C9 2.595 0.229 0.910 1.9 -203.2 28.2
C10 4.088 0.122 1.213 -70.6 -35.6 122.6
F11 4.708 -0.766 0.405 -30.3 22.2 94.8
F12 4.706 1.274 1.055 28.0 34.3 -2.9
F13 4.273 -0.236 2.569 -4.5 10.3 -226.8
C14 2.170 1.071 -0.108 -215.0 60.4 111.1
C15 0.729 1.184 -0.337 210.4 -179.0 27.6
H16 -5.458 -0.006 -1.446 192.4 -8.9 -3.4
H17 -4.195 0.780 -0.283 -17.7 -90.9 -128.9
H18 -3.508 -1.243 -2.403 -46.6 -275.6 -317.5
H19 -0.209 -1.375 -1.470 38.8 44.3 22.3
H20 -2.207 0.082 0.787 -174.5 -72.0 279.3
H21 -1.845 1.307 -0.342 -52.1 107.0 -3.7
H22 -0.314 -1.210 1.682 -158.6 -156.4 105.4
H23 2.078 -1.372 2.264 38.8 -117.3 123.1
H24 2.863 1.815 -0.502 -28.5 -35.2 -19.5
H25 0.428 1.827 -1.109 -55.3 96.8 -69.6

## C=CC[C@@H](C=C)C[C@@H](C=C)C(C)=O

Energy above the relaxed shape: 46.7 kJ/mol

atom x y z Fx Fy Fz
C1 -0.228 -3.237 2.708 -21.4 52.5 18.8
C2 0.156 -1.960 2.632 -16.6 47.4 138.1
C3 1.215 -1.436 1.761 -31.0 19.4 -229.6
C4 0.673 -0.278 0.776 58.8 -150.2 219.1
C5 1.837 0.248 0.028 25.6 38.7 -125.4
C6 2.268 1.517 0.129 34.5 -145.7 -72.7
C7 -0.407 -0.882 -0.055 -53.2 153.9 -194.2
C8 -1.033 0.165 -1.053 1.7 -59.1 -62.5
C9 -1.405 1.479 -0.404 -12.9 -134.6 -54.1
C10 -2.641 1.865 -0.179 -145.5 -104.2 -86.8
C11 -0.144 0.325 -2.315 -1.0 109.4 43.3
C12 -0.154 1.695 -3.019 10.7 -63.3 41.7
O13 0.529 -0.591 -2.716 6.7 -23.3 -25.9
H14 -0.976 -3.513 3.437 -2.5 -20.3 -8.6
H15 0.186 -3.995 2.062 3.0 -6.4 -4.4
H16 -0.251 -1.205 3.354 9.7 -80.4 -64.7
H17 1.576 -2.250 1.090 5.2 45.6 51.2
H18 2.040 -1.002 2.295 38.7 0.5 43.2
H19 0.239 0.457 1.474 23.5 16.1 -45.8
H20 2.292 -0.421 -0.760 -44.5 64.0 108.2
H21 1.816 2.202 0.787 -43.7 72.3 71.7
H22 3.099 1.836 -0.469 21.6 23.1 -6.7
H23 -0.067 -1.705 -0.659 40.3 -34.6 -20.5
H24 -1.222 -1.237 0.512 -72.3 -38.9 101.4
H25 -1.932 -0.327 -1.515 35.4 52.0 57.2
H26 -0.633 2.107 -0.087 126.4 72.0 40.2
H27 -3.462 1.229 -0.558 34.3 45.3 41.7
H28 -2.899 2.786 0.273 -11.4 66.8 40.1
H29 0.366 1.627 -3.965 13.2 -6.4 -8.8
H30 -1.167 2.032 -3.181 -33.0 6.2 -1.7
H31 0.327 2.442 -2.380 -0.3 -18.2 -3.5

## O=C(O)CN(Cl)C(=O)O

Energy above the relaxed shape: 179.7 kJ/mol

atom x y z Fx Fy Fz
O1 1.271 1.080 -0.888 -41.9 -41.5 -39.4
C2 0.884 1.148 0.239 42.6 66.6 68.8
O3 1.520 1.877 1.168 167.3 131.3 -25.6
C4 -0.316 0.450 0.894 131.8 -81.8 -76.2
N5 -0.952 -0.349 -0.133 -247.4 308.0 138.0
Cl6 -2.089 0.596 -1.067 79.6 -97.6 45.4
C7 -0.451 -1.537 -0.473 -1282.6 728.1 -1054.5
O8 0.392 -2.025 -0.048 1289.1 -841.2 728.0
O9 -1.090 -1.903 -1.759 -68.7 262.5 304.8
H10 2.317 2.358 0.742 -187.1 -125.5 73.7
H11 -0.927 1.152 1.449 -42.4 0.5 -44.4
H12 0.099 -0.233 1.637 3.9 -1.4 -4.1
H13 -0.619 -2.658 -1.921 155.9 -307.9 -114.6